**Heats of reaction (computed, isolated molecules, 298.15 K, from a machine-learned potential, ±3 kJ/mol)**

reaction	type	ΔH (kJ/mol)	ΔG (kJ/mol)
C=CC(CC(N)=O)=NC + 1,3-butadiene, C=CC=C → CN=C(CC(N)=O)C1CC=CCC1	Diels-Alder reaction with 1,3-butadiene	-156	-93
C=CC(CC(N)=O)=NC + chlorine, ClCl → C=CC(CC(N)=O)=NCCl + hydrogen chloride, Cl	chlorination of a saturated carbon	-121	-117
C=CC(CC(N)=O)=NC + hydrogen, [H][H] → CCC(CC(N)=O)=NC	hydrogenation of the C=C bond	-120	-85
C=CC(CC(N)=O)=NC + water, O → C=CC(CC(=O)O)=NC + ammonia, N	hydrolysis of the C(=O)-N bond	6	7
C=CC(CC(N)=O)=NC + water, O → CN=C(CCO)CC(N)=O	addition of water to the C=C bond	-40	10
C=CC(CC(N)=O)=NC + chlorine, ClCl → C=CC(=NC)C(Cl)C(N)=O + hydrogen chloride, Cl	chlorination of a saturated carbon	-100	-98
C=CC(CC(N)=O)=NC + methane, C → C=CC=NC + CCC(N)=O	exchange of groups with methane	19	6
C=CC(CC(N)=O)=NC + hydrogen bromide, Br → CN=C(CC(N)=O)C(C)Br	addition of hydrogen bromide to the C=C bond	-66	-21
N#CC=CC(F)F + water, O → N#CC(O)CC(F)F	addition of water to the C=C bond	-41	5
N#CC=CC(F)F + bromine, BrBr → N#CC(Br)C(Br)C(F)F	addition of bromine to the C=C bond	-82	-34
N#CC=CC(F)F + hydrogen bromide, Br → N#CCC(Br)C(F)F	addition of hydrogen bromide to the C=C bond	-67	-22
N#CC=CC(F)F + hydrogen chloride, Cl → N#CC(Cl)CC(F)F	addition of hydrogen chloride to the C=C bond	-48	-3
N#CC=CC(F)F + chlorine, ClCl → N#CC=CC(F)(F)Cl + hydrogen chloride, Cl	chlorination of a saturated carbon	-121	-118
N#CC=CC(F)F + hydrogen chloride, Cl → N#CCC(Cl)C(F)F	addition of hydrogen chloride to the C=C bond	-59	-14
N#CC=CC(F)F + hydrogen bromide, Br → N#CC(Br)CC(F)F	addition of hydrogen bromide to the C=C bond	-58	-13
N#CC=CC(F)F + 1,3-butadiene, C=CC=C → N#CC1CC=CCC1C(F)F	Diels-Alder reaction with 1,3-butadiene	-182	-120
COC1COC(=O)C1 + chlorine, ClCl → O=C1CC(OCCl)CO1 + hydrogen chloride, Cl	chlorination of a saturated carbon	-132	-129
COC1COC(=O)C1 + chlorine, ClCl → COC1CC(=O)OC1Cl + hydrogen chloride, Cl	chlorination of a saturated carbon	-125	-122
CS(=O)(=O)OC=CC#N + water, O → CS(=O)(=O)OC=CC(N)=O	addition of water to the C≡N bond	-76	-32
CS(=O)(=O)OC=CC#N + hydrogen bromide, Br → CS(=O)(=O)OC(Br)CC#N	addition of hydrogen bromide to the C=C bond	-63	-16
CS(=O)(=O)OC=CC#N + methane, C → hydrogen cyanide, C#N + CC=COS(C)(=O)=O	exchange of groups with methane	28	25
CS(=O)(=O)OC=CC#N + chlorine, ClCl → N#CC=COS(=O)(=O)CCl + hydrogen chloride, Cl	chlorination of a saturated carbon	-90	-87
CS(=O)(=O)OC=CC#N + methane, C → C=COS(C)(=O)=O + acetonitrile, CC#N	exchange of groups with methane	9	2
CS(=O)(=O)OC=CC#N + water, O → CS(=O)(=O)OC(O)CC#N	addition of water to the C=C bond	-76	-27
CS(=O)(=O)OC=CC#N + water, O → CS(=O)(=O)O + N#CC=CO	hydrolysis of the sulfonate or sulfate	-21	-26
CS(=O)(=O)OC=CC#N + 1,3-butadiene, C=CC=C → CS(=O)(=O)OC1CC=CCC1C#N	Diels-Alder reaction with 1,3-butadiene	-181	-118
C=CCF + bromine, BrBr → FCC(Br)CBr	addition of bromine to the C=C bond	-120	-74
C=CCF + hydrogen chloride, Cl → FCCCCl	addition of hydrogen chloride to the C=C bond	-68	-25
C=CCF + water, O → CC(O)CF	addition of water to the C=C bond	-60	-14
C=CCF + hydrogen bromide, Br → CC(Br)CF	addition of hydrogen bromide to the C=C bond	-84	-40
C=CCF + water, O → OCCCF	addition of water to the C=C bond	-43	2
C=CCF + hydrogen bromide, Br → FCCCBr	addition of hydrogen bromide to the C=C bond	-77	-33
C=CCF + 1,3-butadiene, C=CC=C → FCC1CC=CCC1	Diels-Alder reaction with 1,3-butadiene	-171	-110
C=CCF + chlorine, ClCl → C=CC(F)Cl + hydrogen chloride, Cl	chlorination of a saturated carbon	-128	-126
CSCC(C)N + chlorine, ClCl → CSCC(C)(N)Cl + hydrogen chloride, Cl	chlorination of a saturated carbon	-153	-149
CSCC(C)N + chlorine, ClCl → CSCC(N)CCl + hydrogen chloride, Cl	chlorination of a saturated carbon	-121	-119
CSCC(C)N + hydrogen peroxide, OO → CC(N)CS(C)=O + water, O	oxidation of the sulfur atom with hydrogen peroxide	-220	-213
CSCC(C)N + methane, C → ethane, CC + CSCCN	exchange of groups with methane	26	22
CNc1cnc(F)o1 + chlorine, ClCl → CNc1oc(F)nc1Cl + hydrogen chloride, Cl	chlorination of the aromatic ring	-108	-107
CNc1cnc(F)o1 + nitric acid, O[N+](=O)[O-] → CNc1oc(F)nc1[N+](=O)[O-] + water, O	nitration of the aromatic ring with nitric acid	-127	-123
CNc1cnc(F)o1 + chlorine, ClCl → Fc1ncc(NCCl)o1 + hydrogen chloride, Cl	chlorination of a saturated carbon	-129	-126
C=CC(C(F)F)S(C)=O + hydrogen bromide, Br → CS(=O)C(CCBr)C(F)F	addition of hydrogen bromide to the C=C bond	-68	-21
C=CC(C(F)F)S(C)=O + hydrogen chloride, Cl → CC(Cl)C(C(F)F)S(C)=O	addition of hydrogen chloride to the C=C bond	-60	-13
C=CC(C(F)F)S(C)=O + hydrogen bromide, Br → CC(Br)C(C(F)F)S(C)=O	addition of hydrogen bromide to the C=C bond	-63	-14
C=CC(C(F)F)S(C)=O + bromine, BrBr → CS(=O)C(C(F)F)C(Br)CBr	addition of bromine to the C=C bond	-109	-58
C=CC(C(F)F)S(C)=O + methane, C → propene, C=CC + CS(=O)CC(F)F	exchange of groups with methane	16	6
C=CC(C(F)F)S(C)=O + water, O → CC(O)C(C(F)F)S(C)=O	addition of water to the C=C bond	-47	5
C=CC(C(F)F)S(C)=O + hydrogen, [H][H] → CCC(C(F)F)S(C)=O	hydrogenation of the C=C bond	-124	-87
C=CC(C(F)F)S(C)=O + chlorine, ClCl → C=CC(C(F)F)S(=O)CCl + hydrogen chloride, Cl	chlorination of a saturated carbon	-99	-95